Calculated positions (Å) and forces (meV/Å, ±9), one bond to hydrogen stretched or pressed. Atoms in the order of the SMILES, hydrogens last

| molecule | bond | relaxed length (Å) | length (Å) | force on H, away from its neighbour (meV/Å) | energy above the relaxed shape (meV) |
| --- | --- | --- | --- | --- | --- |
| C#C[C@H]1C=CCC[C@H]1CCl | C6–H16 | 1.095 | 1.007 | 3569 | 142 |
| O=C(O)[C@H](NOC(F)(F)F)B(O)O | C4–H15 | 1.091 | 1.418 | -4491 | 991 |

C#C[C@H]1C=CCC[C@H]1CCl

atom x y z Fx Fy Fz
C1 1.883 0.584 -2.273 -5 4 3
C2 1.357 0.735 -1.199 -3 -11 7
C3 0.698 0.902 0.102 9 28 -5
C4 -0.526 1.778 -0.047 20 -3 -1
C5 -1.771 1.307 0.015 10 42 -63
C6 -2.105 -0.143 0.207 1219 420 -3074
C7 -0.885 -1.036 0.014 45 31 -106
C8 0.322 -0.447 0.738 -6 4 -21
C9 1.467 -1.437 0.744 7 -8 12
Cl10 2.866 -0.829 1.681 -1 -4 -2
H11 2.352 0.466 -3.218 6 -1 -10
H12 1.409 1.404 0.762 -13 -7 -4
H13 -0.349 2.831 -0.221 3 7 9
H14 -2.598 2.001 -0.080 7 -4 1
H15 -2.896 -0.429 -0.489 34 13 -75
H16 -2.486 -0.275 1.130 -1330 -477 3277
H17 -0.651 -1.117 -1.051 11 -18 25
H18 -1.094 -2.042 0.379 -8 -24 15
H19 0.044 -0.239 1.774 -4 6 13
H20 1.828 -1.631 -0.263 0 4 -4
H21 1.167 -2.370 1.212 -2 0 0

O=C(O)[C@H](NOC(F)(F)F)B(O)O

atom x y z Fx Fy Fz
O1 1.264 1.710 1.351 -27 -89 6
C2 1.196 1.354 0.202 -114 185 -365
O3 1.793 1.987 -0.813 12 3 37
C4 0.448 0.123 -0.239 -1418 413 -3264
N5 -0.636 -0.207 0.675 -105 88 -370
O6 -1.676 0.782 0.497 -20 0 80
C7 -2.817 0.140 0.144 30 -14 -17
F8 -3.243 -0.699 1.081 -11 -13 10
F9 -3.732 1.071 -0.045 -18 13 -1
F10 -2.677 -0.559 -0.982 -17 0 4
B11 1.393 -1.168 -0.361 -144 115 -275
O12 0.899 -2.390 -0.060 19 -19 33
O13 2.666 -1.002 -0.785 17 -17 19
H14 2.290 2.722 -0.433 21 -4 12
H15 -0.102 0.339 -1.528 1751 -702 4076
H16 -0.313 0.011 1.616 53 27 1
H17 -0.015 -2.327 0.236 -23 -3 -4
H18 3.138 -1.836 -0.854 -4 16 15